# Effects of one substituent (calculated, isolated molecules, 298.15 K, ±0.5 kcal/mol)

## Bond dissociation enthalpy

substituent: molecule, product, bond dissociation enthalpy (kcal/mol)
methyl: Cc1cccc(OCC#N)c1, Cc1[c]ccc(OCC#N)c1 + [H], 113.7
formyl: N#CCOc1cccc(C=O)c1, N#CCOc1cc[c]c(C=O)c1 + [H], 114.5
trifluoromethyl: N#CCOc1cccc(C(F)(F)F)c1, N#CCOc1cc[c]c(C(F)(F)F)c1 + [H], 115.2
methoxycarbonyl: COC(=O)c1cccc(OCC#N)c1, COC(=O)c1[c]ccc(OCC#N)c1 + [H], 114.8
carboxy: N#CCOc1cccc(C(=O)O)c1, N#CCOc1cc[c]c(C(=O)O)c1 + [H], 114.8
cyclopropyl: N#CCOc1cccc(C2CC2)c1, N#CCOc1cc[c]c(C2CC2)c1 + [H], 113.4
dimethylamino: CN(C)c1cccc(OCC#N)c1, CN(C)c1[c]ccc(OCC#N)c1 + [H], 112.3
mercapto: N#CCOc1cccc(S)c1, N#CCOc1cc[c]c(S)c1 + [H], 114.0
methylthio: CSc1cccc(OCC#N)c1, CSc1[c]ccc(OCC#N)c1 + [H], 113.6
cyano: N#CCOc1cccc(C#N)c1, N#CCOc1cc[c]c(C#N)c1 + [H], 115.7
aminomethyl: N#CCOc1cccc(CN)c1, N#CCOc1cc[c]c(CN)c1 + [H], 113.6
methoxy: COc1cccc(OCC#N)c1, COc1[c]ccc(OCC#N)c1 + [H], 113.9
vinyl: C=Cc1cccc(OCC#N)c1, C=Cc1[c]ccc(OCC#N)c1 + [H], 113.6
hydroxymethyl: N#CCOc1cccc(CO)c1, N#CCOc1cc[c]c(CO)c1 + [H], 113.9
H: N#CCOc1ccccc1, N#CCOc1cc[c]cc1 + [H], 113.8
fluoro: N#CCOc1cccc(F)c1, N#CCOc1cc[c]c(F)c1 + [H], 116.3
acetoxy: CC(=O)Oc1cccc(OCC#N)c1, CC(=O)Oc1[c]ccc(OCC#N)c1 + [H], 115.3
amino: N#CCOc1cccc(N)c1, N#CCOc1cc[c]c(N)c1 + [H], 114.3
ethynyl: C#Cc1cccc(OCC#N)c1, C#Cc1[c]ccc(OCC#N)c1 + [H], 115.1
hydroxy: N#CCOc1cccc(O)c1, N#CCOc1cc[c]c(O)c1 + [H], 114.4
phenyl: N#CCOc1cccc(-c2ccccc2)c1, N#CCOc1cc[c]c(-c2ccccc2)c1 + [H], 113.7
carbamoyl: N#CCOc1cccc(C(N)=O)c1, N#CCOc1cc[c]c(C(N)=O)c1 + [H], 112.3
tert-butyl: CC(C)(C)c1cccc(OCC#N)c1, CC(C)(C)c1[c]ccc(OCC#N)c1 + [H], 112.4
isopropyl: CC(C)c1cccc(OCC#N)c1, CC(C)c1[c]ccc(OCC#N)c1 + [H], 113.4
ethyl: CCc1cccc(OCC#N)c1, CCc1[c]ccc(OCC#N)c1 + [H], 113.7
chloro: N#CCOc1cccc(Cl)c1, N#CCOc1cc[c]c(Cl)c1 + [H], 115.6
acetamido: CC(=O)Nc1cccc(OCC#N)c1, CC(=O)Nc1[c]ccc(OCC#N)c1 + [H], 114.2
methylsulfonyl: CS(=O)(=O)c1cccc(OCC#N)c1, CS(=O)(=O)c1[c]ccc(OCC#N)c1 + [H], 115.8
nitro: N#CCOc1cccc([N+](=O)[O-])c1, N#CCOc1cc[c]c([N+](=O)[O-])c1 + [H], 116.6
bromo: N#CCOc1cccc(Br)c1, N#CCOc1cc[c]c(Br)c1 + [H], 115.2
acetyl: CC(=O)c1cccc(OCC#N)c1, CC(=O)c1[c]ccc(OCC#N)c1 + [H], 113.0
benzyl: N#CCOc1cccc(Cc2ccccc2)c1, N#CCOc1cc[c]c(Cc2ccccc2)c1 + [H], 113.5

## Hydrogenation of the C=N bond with [H][H]

substituent: molecule, product, reaction enthalpy (kcal/mol)
propargyl: C#CCCC(=O)ON=C, C#CCCC(=O)ONC, -21.7
H: C=NOC(C)=O, CNOC(C)=O, -21.9
propynyl: C=NOC(=O)CC#CC, CC#CCC(=O)ONC, -21.9
methoxycarbonyl: C=NOC(=O)CC(=O)OC, CNOC(=O)CC(=O)OC, -21.9
2-thienyl: C=NOC(=O)Cc1cccs1, CNOC(=O)Cc1cccs1, -22.5
methylsulfinyl: C=NOC(=O)CS(C)=O, CNOC(=O)CS(C)=O, -22.7
silyl: C=NOC(=O)C[SiH3], CNOC(=O)C[SiH3], -22.2
trimethylsilyl: C=NOC(=O)C[Si](C)(C)C, CNOC(=O)C[Si](C)(C)C, -22.3
nitro: C=NOC(=O)C[N+](=O)[O-], CNOC(=O)C[N+](=O)[O-], -21.1
dimethylamino: C=NOC(=O)CN(C)C, CNOC(=O)CN(C)C, -21.8
4-nitrophenyl: C=NOC(=O)Cc1ccc([N+](=O)[O-])cc1, CNOC(=O)Cc1ccc([N+](=O)[O-])cc1, -22.2
phenyl: C=NOC(=O)Cc1ccccc1, CNOC(=O)Cc1ccccc1, -22.6
isopropyl: C=NOC(=O)CC(C)C, CNOC(=O)CC(C)C, -22.2
cyclobutyl: C=NOC(=O)CC1CCC1, CNOC(=O)CC1CCC1, -21.9
cyclopropyl: C=NOC(=O)CC1CC1, CNOC(=O)CC1CC1, -22.1
2-oxopropyl: C=NOC(=O)CCC(C)=O, CNOC(=O)CCC(C)=O, -22.3
4-fluorophenyl: C=NOC(=O)Cc1ccc(F)cc1, CNOC(=O)Cc1ccc(F)cc1, -22.4
carboxymethyl: C=NOC(=O)CCC(=O)O, CNOC(=O)CCC(=O)O, -21.1
acetamido: C=NOC(=O)CNC(C)=O, CNOC(=O)CNC(C)=O, -20.7
4-chlorophenyl: C=NOC(=O)Cc1ccc(Cl)cc1, CNOC(=O)Cc1ccc(Cl)cc1, -22.4
chloromethyl: C=NOC(=O)CCCl, CNOC(=O)CCCl, -21.9
methylthio: C=NOC(=O)CSC, CNOC(=O)CSC, -22.4
hydroxymethyl: C=NOC(=O)CCO, CNOC(=O)CCO, -21.7
ethynyl: C#CCC(=O)ON=C, C#CCC(=O)ONC, -21.9
fluoro: C=NOC(=O)CF, CNOC(=O)CF, -21.0
phenoxy: C=NOC(=O)COc1ccccc1, CNOC(=O)COc1ccccc1, -22.2
methylsulfonyl: C=NOC(=O)CS(C)(=O)=O, CNOC(=O)CS(C)(=O)=O, -22.4
2-furyl: C=NOC(=O)Cc1ccco1, CNOC(=O)Cc1ccco1, -22.2
trifluoromethoxy: C=NOC(=O)COC(F)(F)F, CNOC(=O)COC(F)(F)F, -21.4
methoxy: C=NOC(=O)COC, CNOC(=O)COC, -21.5
cyanomethyl: C=NOC(=O)CCC#N, CNOC(=O)CCC#N, -21.2
dimethylphosphino: C=NOC(=O)CP(C)C, CNOC(=O)CP(C)C, -22.2
2-hydroxyethyl: C=NOC(=O)CCCO, CNOC(=O)CCCO, -21.1
trifluoromethyl: C=NOC(=O)CC(F)(F)F, CNOC(=O)CC(F)(F)F, -21.9
carboxy: C=NOC(=O)CC(=O)O, CNOC(=O)CC(=O)O, -21.9
oxiranyl: C=NOC(=O)CC1CO1, CNOC(=O)CC1CO1, -21.9
cyano: C=NOC(=O)CC#N, CNOC(=O)CC#N, -21.7
difluoromethyl: C=NOC(=O)CC(F)F, CNOC(=O)CC(F)F, -22.1
4-(trifluoromethyl)phenyl: C=NOC(=O)Cc1ccc(C(F)(F)F)cc1, CNOC(=O)Cc1ccc(C(F)(F)F)cc1, -22.3
formyl: C=NOC(=O)CC=O, CNOC(=O)CC=O, -22.0

## Proton affinity

substituent: molecule, product, proton affinity (kcal/mol)
isopropyl: CC(C)NC(=O)NCC#N, CC(C)NC(=[OH+])NCC#N, 211.0
allyl: C=CCNC(=O)NCC#N, C=CCNC(=[OH+])NCC#N, 212.8
4-fluorophenyl: N#CCNC(=O)Nc1ccc(F)cc1, N#CCNC(=[OH+])Nc1ccc(F)cc1, 210.1
aminomethyl: N#CCNC(=O)NCN, N#CCNC(=[OH+])NCN, 217.5
H: N#CCNC(N)=O, N#CCNC(N)=[OH+], 203.5
carboxymethyl: N#CCNC(=O)NCC(=O)O, N#CCNC(=[OH+])NCC(=O)O, 210.3
methoxycarbonyl: COC(=O)NC(=O)NCC#N, COC(=O)NC(=[OH+])NCC#N, 204.6
methyl: CNC(=O)NCC#N, CNC(=[OH+])NCC#N, 208.1
cyanomethyl: N#CCNC(=O)NCC#N, N#CCNC(=[OH+])NCC#N, 198.7
acetoxy: CC(=O)ONC(=O)NCC#N, CC(=O)ONC(=[OH+])NCC#N, 202.0